## Geometry and vibrations (calculated, gas phase, Å, at the energy minimum)

### O=C(/C=C/Br)CC1CCC1, C8H11BrO

Harmonic vibrations (cm^-1): 28, 64, 74, 100, 151, 162, 190, 224, 326, 348, 428, 544, 611, 671, 767, 782, 802, 803, 894, 916, 923, 938, 967, 970, 988, 1045, 1094, 1125, 1154, 1203, 1219, 1226, 1257, 1259, 1269, 1278, 1294, 1311, 1355, 1416, 1452, 1484, 1491, 1518, 1631, 1752, 3008, 3043, 3049, 3051, 3070, 3076, 3112, 3126, 3138, 3191, 3221
Zero-point energy: 452 kJ/mol
Entropy at 298.15 K (vibrations below 60 cm^-1 counted as 60): 443.3 J/(mol K)
Rotational constants (GHz): 4.469, 0.243, 0.237

21
O=C(/C=C/Br)CC1CCC1
O -1.3673 0.7542 -1.3591
C -1.5052 0.3260 -0.2316
C -2.8443 -0.0360 0.3158
C -3.9276 0.1082 -0.4436
Br -5.6513 -0.3136 0.1499
C -0.3413 0.1294 0.7099
C 0.9982 0.4346 0.0883
C 1.5548 -0.5155 -0.9945
C 2.9597 -0.3014 -0.3896
C 2.2726 0.1567 0.9158
H -2.9110 -0.4103 1.3284
H -3.8767 0.4794 -1.4561
H -0.5233 0.7545 1.5913
H -0.3736 -0.9043 1.0716
H 1.0087 1.4574 -0.2895
H 1.2069 -1.5361 -0.8248
H 1.3860 -0.2492 -2.0337
H 3.4743 0.5267 -0.8740
H 3.6307 -1.1553 -0.3381
H 2.7128 0.9811 1.4731
H 2.1167 -0.6864 1.5906

### COC(=O)/C=C(/C)P(C)C, C7H13O2P

Harmonic vibrations (cm^-1): 32, 89, 110, 119, 160, 175, 186, 199, 235, 259, 268, 280, 283, 334, 366, 458, 498, 615, 694, 720, 741, 753, 835, 870, 886, 920, 951, 970, 1002, 1056, 1078, 1147, 1186, 1220, 1245, 1309, 1329, 1367, 1412, 1464, 1469, 1473, 1478, 1486, 1496, 1497, 1499, 1509, 1645, 1761, 3031, 3034, 3037, 3064, 3103, 3114, 3114, 3123, 3130, 3144, 3166, 3174, 3179
Zero-point energy: 500 kJ/mol
Entropy at 298.15 K (vibrations below 60 cm^-1 counted as 60): 461.7 J/(mol K)
Rotational constants (GHz): 2.217, 0.649, 0.541

23
COC(=O)/C=C(/C)P(C)C
C -0.8944 3.6170 1.8292
O 0.0419 2.5366 1.8029
C -0.2794 1.5460 0.9491
O -1.2740 1.5675 0.2601
C 0.7190 0.4721 0.9948
C 0.5867 -0.7127 0.3680
C 1.6603 -1.7452 0.5712
P -0.8988 -1.1558 -0.6230
C -0.4032 -2.8007 -1.2908
C -0.6020 -0.1801 -2.1538
H -1.8764 3.2594 2.1278
H -0.9691 4.0770 0.8471
H -0.5052 4.3216 2.5547
H 1.5843 0.6636 1.6164
H 2.4257 -1.3792 1.2531
H 1.2444 -2.6654 0.9814
H 2.1340 -2.0067 -0.3753
H 0.5528 -2.8003 -1.8142
H -1.1810 -3.0900 -1.9982
H -0.3844 -3.5531 -0.5044
H -1.3184 -0.5125 -2.9051
H 0.4071 -0.3323 -2.5378
H -0.7702 0.8731 -1.9531

### COC(=O)/C=C(\C)P(C)C, C7H13O2P

Harmonic vibrations (cm^-1): 33, 77, 83, 109, 133, 158, 179, 201, 227, 238, 259, 270, 318, 328, 344, 426, 510, 670, 702, 731, 743, 774, 830, 877, 887, 921, 926, 966, 1004, 1038, 1071, 1139, 1186, 1218, 1238, 1314, 1329, 1374, 1413, 1468, 1469, 1476, 1476, 1480, 1486, 1493, 1496, 1508, 1657, 1767, 3029, 3033, 3042, 3063, 3112, 3119, 3121, 3129, 3136, 3142, 3143, 3176, 3205
Zero-point energy: 499 kJ/mol
Entropy at 298.15 K (vibrations below 60 cm^-1 counted as 60): 470.4 J/(mol K)
Rotational constants (GHz): 2.345, 0.550, 0.472

23
COC(=O)/C=C(\C)P(C)C
C 0.0479 -2.7327 -3.1531
O -0.4258 -2.1106 -1.9568
C 0.1669 -0.9324 -1.6709
O 1.0228 -0.4439 -2.3712
C -0.3754 -0.3827 -0.4168
C -0.0660 0.8320 0.0713
C 0.8689 1.8002 -0.6049
P -0.8538 1.4887 1.5750
C 0.6526 1.7059 2.6108
C -1.5454 -0.0106 2.3675
H -0.1110 -2.0817 -4.0088
H 1.1091 -2.9540 -3.0699
H -0.5272 -3.6459 -3.2536
H -1.0665 -1.0317 0.1006
H 0.6808 1.8485 -1.6737
H 0.7650 2.7972 -0.1778
H 1.9024 1.4763 -0.4826
H 1.2959 2.4703 2.1791
H 1.2139 0.7763 2.7066
H 0.3470 2.0444 3.6000
H -0.8199 -0.8233 2.4179
H -1.8507 0.2574 3.3787
H -2.4317 -0.3477 1.8327

### C/C=C/[C@@H](SC)[C@H](O)Oc1nnco1, C8H12N2O3S

Harmonic vibrations (cm^-1): 37, 50, 64, 72, 97, 104, 148, 172, 178, 194, 211, 240, 290, 308, 323, 372, 408, 512, 597, 625, 646, 662, 745, 751, 766, 808, 823, 832, 928, 949, 968, 982, 991, 996, 1009, 1012, 1056, 1069, 1104, 1128, 1154, 1194, 1218, 1250, 1261, 1322, 1327, 1356, 1359, 1387, 1420, 1434, 1474, 1490, 1492, 1494, 1500, 1572, 1650, 1719, 3035, 3039, 3048, 3063, 3096, 3121, 3125, 3137, 3146, 3163, 3306, 3712
Zero-point energy: 534 kJ/mol
Entropy at 298.15 K (vibrations below 60 cm^-1 counted as 60): 516.7 J/(mol K)
Rotational constants (GHz): 1.178, 0.299, 0.262

26
C/C=C/[C@@H](SC)[C@H](O)Oc1nnco1
C -1.2552 -3.3704 1.9416
C -1.0721 -1.9273 1.5974
C -0.0656 -1.4501 0.8638
C 0.1131 0.0013 0.5575
S 1.6016 0.6645 1.3774
C 0.9465 0.6754 3.0530
C 0.2092 0.2233 -0.9367
O 1.3890 -0.2825 -1.4216
O 0.1169 1.6659 -1.1460
C 0.1361 1.9984 -2.4120
N 0.2976 1.2502 -3.4555
N 0.2304 2.1290 -4.5511
C 0.0436 3.2940 -4.0523
O -0.0295 3.3015 -2.6897
H -2.2114 -3.7403 1.5704
H -1.2543 -3.5179 3.0220
H -0.4614 -3.9776 1.5111
H -1.8155 -1.2318 1.9764
H 0.7025 -2.1134 0.4816
H -0.7470 0.5711 0.9145
H 0.6292 -0.3227 3.3489
H 0.1156 1.3728 3.1430
H 1.7545 1.0003 3.7039
H -0.6582 -0.2053 -1.4454
H 1.3425 -0.2400 -2.3871
H -0.0580 4.2314 -4.5652

### C/C=C\[C@@H](SC)[C@@H](O)Oc1nnco1, C8H12N2O3S

Harmonic vibrations (cm^-1): 31, 40, 59, 67, 84, 108, 121, 159, 181, 189, 207, 253, 309, 334, 365, 416, 445, 478, 584, 602, 647, 663, 719, 745, 750, 776, 833, 841, 923, 949, 971, 981, 983, 994, 1011, 1026, 1058, 1064, 1101, 1127, 1136, 1168, 1208, 1251, 1259, 1293, 1339, 1356, 1381, 1414, 1434, 1444, 1472, 1489, 1493, 1495, 1500, 1571, 1650, 1716, 3038, 3044, 3048, 3093, 3096, 3133, 3134, 3146, 3148, 3166, 3305, 3720
Zero-point energy: 534 kJ/mol
Entropy at 298.15 K (vibrations below 60 cm^-1 counted as 60): 517.8 J/(mol K)
Rotational constants (GHz): 1.282, 0.314, 0.271

26
C/C=C\[C@@H](SC)[C@@H](O)Oc1nnco1
C -2.4966 -2.2583 -0.8190
C -1.9091 -2.1206 0.5495
C -1.0533 -1.1883 0.9751
C -0.5197 -0.0442 0.1769
S -1.2440 1.5301 0.7520
C -2.9690 1.1988 0.3661
C 0.9839 0.0404 0.3446
O 1.5495 -1.1304 -0.0998
O 1.4277 1.1708 -0.4621
C 2.7183 1.3780 -0.3766
N 3.6183 0.6932 0.2517
N 4.8291 1.3630 0.0024
C 4.5284 2.3594 -0.7445
O 3.1979 2.4439 -1.0361
H -3.5860 -2.2342 -0.7709
H -2.2185 -3.2180 -1.2556
H -2.1724 -1.4750 -1.4991
H -2.2137 -2.8724 1.2687
H -0.7243 -1.2175 2.0080
H -0.7209 -0.1548 -0.8879
H -3.5323 2.0573 0.7236
H -3.3158 0.3017 0.8737
H -3.1129 1.1018 -0.7082
H 1.2714 0.2705 1.3744
H 2.4842 -1.1031 0.1468
H 5.1799 3.1080 -1.1536